Molecules in contact, calculated (isolated molecules, best geometry found, against the relaxed molecules far apart, from a machine-learned potential, ±0.4 kJ/mol)

| pair | interaction energy (kJ/mol) |
| --- | --- |
| benzonitrile (N#Cc1ccccc1) with carbon disulfide (S=C=S) | -13.9 |
| COCN=C=O with fluoroform (FC(F)F) | -15.3 |
| S[C@@H]1CSCS1 with furan (c1ccoc1) | -23.1 |
| C=CC(=O)C[SiH3] with formamide (NC=O) | -29.1 |
| CN(C[SiH3])N=O with tetrahydrofuran (C1CCOC1) | -33.1 |
| hydrogen fluoride (F) with ethylene oxide (C1CO1) | -41.1 |